Calculated isomers of C6H6N2O (isolated molecules, 298.15 K, from a machine-learned potential, ±0.19 kcal/mol)

isomer	enthalpy above the lowest of these (kcal/mol)
C=C/C=N/C(=O)CC#N	0.0
C=C/C=N\C(=O)CC#N	1.2